## Effects of one substituent, calculated (isolated molecules, 298.15 K, ±2 kJ/mol)

### Bond dissociation enthalpy

substituent,molecule,product,bond dissociation enthalpy (kJ/mol)
mercapto,COP(=O)(OC)OCC(=O)CS,COP(=O)(OC)OCC(=O)[CH]S + [H],343.4
phenyl,COP(=O)(OC)OCC(=O)Cc1ccccc1,COP(=O)(OC)OCC(=O)[CH]c1ccccc1 + [H],351.5
methylthio,COP(=O)(OC)OCC(=O)CSC,COP(=O)(OC)OCC(=O)[CH]SC + [H],351.9
ethynyl,C#CCC(=O)COP(=O)(OC)OC,C#C[CH]C(=O)COP(=O)(OC)OC + [H],353.8
bromo,COP(=O)(OC)OCC(=O)CBr,COP(=O)(OC)OCC(=O)[CH]Br + [H],386.9
hydroxymethyl,COP(=O)(OC)OCC(=O)CCO,COP(=O)(OC)OCC(=O)[CH]CO + [H],398.4
H,COP(=O)(OC)OCC(C)=O,[CH2]C(=O)COP(=O)(OC)OC + [H],403.6

### Deprotonation enthalpy

substituent,molecule,product,deprotonation enthalpy (kJ/mol)
nitro,N#CCC(O)C[N+](=O)[O-],N#CCC(O)[CH-][N+](=O)[O-],1408.0
formyl,N#CCC(O)CC=O,N#CCC(O)[CH-]C=O,1440.0
acetyl,CC(=O)CC(O)CC#N,CC(=O)[CH-]C(O)CC#N,1452.6
carboxy,N#CCC(O)CC(=O)O,N#CCC(O)[CH-]C(=O)O,1466.8
methylsulfonyl,CS(=O)(=O)CC(O)CC#N,CS(=O)(=O)[CH-]C(O)CC#N,1474.4
methoxycarbonyl,COC(=O)CC(O)CC#N,COC(=O)[CH-]C(O)CC#N,1478.9
carbamoyl,N#CCC(O)CC(N)=O,N#CCC(O)[CH-]C(N)=O,1492.3

substituent,molecule,product,deprotonation enthalpy (kJ/mol)
carbamoyl,CC(C)(C)c1nc2ccc(C(N)=O)cc2[nH]1,CC(C)(C)c1nc2ccc(C(N)=O)cc2[n-]1,1395.6
chloro,CC(C)(C)c1nc2ccc(Cl)cc2[nH]1,CC(C)(C)c1nc2ccc(Cl)cc2[n-]1,1400.2
ethynyl,C#Cc1ccc2nc(C(C)(C)C)[nH]c2c1,C#Cc1ccc2nc(C(C)(C)C)[n-]c2c1,1402.3
hydroxymethyl,CC(C)(C)c1nc2ccc(CO)cc2[nH]1,CC(C)(C)c1nc2ccc(CO)cc2[n-]1,1406.9
fluoro,CC(C)(C)c1nc2ccc(F)cc2[nH]1,CC(C)(C)c1nc2ccc(F)cc2[n-]1,1408.6
vinyl,C=Cc1ccc2nc(C(C)(C)C)[nH]c2c1,C=Cc1ccc2nc(C(C)(C)C)[n-]c2c1,1411.1
isopropyl,CC(C)c1ccc2nc(C(C)(C)C)[nH]c2c1,CC(C)c1ccc2nc(C(C)(C)C)[n-]c2c1,1424.0
dimethylamino,CN(C)c1ccc2nc(C(C)(C)C)[nH]c2c1,CN(C)c1ccc2nc(C(C)(C)C)[n-]c2c1,1426.6